**Bonds broken and formed, computed (gas phase, 298.15 K, bond dissociation enthalpies in kcal/mol, ±0.5 kcal/mol)**

C=CC(N)CC(C=C)CC#N + hydrogen chloride, Cl -> N#CCCl + C=CCCC(N)C=C; broken C-C in C=CC(N)CC(C=C)CC#N 69.2, Cl-H in hydrogen chloride, Cl 103.0; formed C-Cl in N#CCCl 71.1, C-H in C=CCCC(N)C=C 85.4; ΔH 172.2 - 156.5 = 15.7 kcal/mol